Computed isomers (gas phase, 298.15 K)

C17H26N2O2S (±0.3 kcal/mol)

isomer: ΔH relative to the lowest isomer listed (kcal/mol)
- CN[C@@H]1C[C@@H](NC(C)=O)C[C@@H](CCO)[C@@H]1Sc1ccccc1: 0.0
- CN[C@@H]1C[C@@H](NC(C)=O)C[C@@H](CCO)[C@H]1Sc1ccccc1: 0.7
- CN[C@@H]1C[C@@H](NC(C)=O)C[C@H](CCO)[C@@H]1Sc1ccccc1: 0.7
- CN[C@@H]1C[C@@H](NC(C)=O)C[C@H](CCO)[C@H]1Sc1ccccc1: 1.0

C4H7BN4O3 (±0.5 kcal/mol)

- CC(=O)Nc1nncn1B(O)O: 0.0
- NCc1ncnn1B(O)OC=O: 12.9

C5H9F2NO3 (±0.2 kcal/mol)

- NC(=O)[C@@H](O)[C@H](O)CC(F)F: 0.0
- NC(=O)[C@@H](O)[C@@H](O)CC(F)F: 0.2

C15H23N (±0.3 kcal/mol)

- CN(C)[C@H]1CC[C@H](Cc2ccccc2)CC1: 0.0
- CN(C)[C@H]1CC[C@@H](Cc2ccccc2)CC1: 0.0

C8H14F3O3PS (±0.3 kcal/mol)

- CCO[C@@]1(P(C)C)OSC[C@@H]1OC(F)(F)F: 0.0
- CCO[C@@]1(P(C)C)OSC[C@H]1OC(F)(F)F: 0.8

C6H14BNO3Si (±0.5 kcal/mol)

- C[Si](C)(C)CC(=O)/N=C/B(O)O: 0.0
- C[Si](C)(C)/C=N\C(=O)CB(O)O: 1.1
- C[Si](C)(C)C[C@@](O)(C#N)B(O)O: 2.6